**Effects of one substituent (calculated, isolated molecules, 298.15 K, ±0.8 kcal/mol)**

Hydrogenation of the C#C bond to C=C with [H][H]

substituent      molecule                product                 reaction enthalpy (kcal/mol)
acetamido        CC(=O)NCC#CCNC(C)=O     CC(=O)NCC=CCNC(C)=O     -45.2
methoxycarbonyl  COC(=O)CC#CCNC(C)=O     COC(=O)CC=CCNC(C)=O     -42.6
methylsulfonyl   CC(=O)NCC#CCS(C)(=O)=O  CC(=O)NCC=CCS(C)(=O)=O  -42.5
cyclopropyl      CC(=O)NCC#CCC1CC1       CC(=O)NCC=CCC1CC1       -40.4
ethyl            CCCC#CCNC(C)=O          CCCC=CCNC(C)=O          -40.1

Hydrolysis of the C(=O)-N bond with O

substituent     molecule                       product                            reaction enthalpy (kcal/mol)
ethynyl         C#CC(CN)NC(=O)c1ccccc1         C#CC(N)CN + O=C(O)c1ccccc1         4.5
formyl          NCC(C=O)NC(=O)c1ccccc1         NCC(N)C=O + O=C(O)c1ccccc1         5.8
H               NCCNC(=O)c1ccccc1              NCCN + O=C(O)c1ccccc1              6.7
methylsulfonyl  CS(=O)(=O)C(CN)NC(=O)c1ccccc1  CS(=O)(=O)C(N)CN + O=C(O)c1ccccc1  7.0
carboxy         NCC(NC(=O)c1ccccc1)C(=O)O      NCC(N)C(=O)O + O=C(O)c1ccccc1      7.1